## Computed reaction thermochemistry (isolated molecules, 298.15 K, from a machine-learned potential, ±3 kJ/mol)

| reaction | type | reaction enthalpy (kJ/mol) |
| --- | --- | --- |
| CC(=O)Nc1ccnc(C(C)C)n1 + ClCl → CC(=O)Nc1cc(Cl)nc(C(C)C)n1 + Cl | chlorination of the aromatic ring | -130 |
| CC(=O)Nc1ccnc(C(C)C)n1 + ClCl → CC(=O)Nc1nc(C(C)C)ncc1Cl + Cl | chlorination of the aromatic ring | -105 |
| CC(=O)Nc1ccnc(C(C)C)n1 + C → CC + CC(C)c1nccc(NC=O)n1 | exchange of groups with methane | 38 |
| CC(=O)Nc1ccnc(C(C)C)n1 + O[N+](=O)[O-] → CC(=O)Nc1nc(C(C)C)ncc1[N+](=O)[O-] + O | nitration of the aromatic ring with nitric acid | -99 |
| CC(=O)Nc1ccnc(C(F)(F)F)n1 + ClCl → CC(=O)Nc1nc(C(F)(F)F)ncc1Cl + Cl | chlorination of the aromatic ring | -101 |
| CC(=O)Nc1ccnc(C(F)(F)F)n1 + O → CC(=O)O + Nc1ccnc(C(F)(F)F)n1 | hydrolysis of the C(=O)-N bond | -2 |
| CC(=O)Nc1ccnc(C(F)(F)F)n1 + ClCl → CC(=O)Nc1cc(Cl)nc(C(F)(F)F)n1 + Cl | chlorination of the aromatic ring | -124 |
| CC(=O)Nc1ccnc(C(F)(F)F)n1 + O[N+](=O)[O-] → CC(=O)Nc1nc(C(F)(F)F)ncc1[N+](=O)[O-] + O | nitration of the aromatic ring with nitric acid | -88 |